# Calculated bonds broken and formed (isolated molecules, 298.15 K, bond dissociation enthalpies in kcal/mol, machine-learned potential, ±0.5 kcal/mol)

O=CCCC(=O)C(F)(F)F + C -> CCC(=O)C(F)(F)F + CC=O; broken C-C in O=CCCC(=O)C(F)(F)F 77.5, C-H in C 104.7; formed C-C in CCC(=O)C(F)(F)F 84.3, C-H in CC=O 95.3; ΔH 182.2 - 179.6 = 2.6 kcal/mol